Vibrations, computed (gas phase, harmonic)

O=[N+]([O-])c1ccc(C(O)(O)C[C@@H]2CO2)cc1, C10H11NO5

Vibrational wavenumbers, cm⁻¹: 30, 44, 56, 70, 108, 140, 182, 204, 255, 287, 320, 334, 366, 377, 420, 427, 486, 496, 507, 536, 556, 606, 638, 701, 713, 767, 784, 793, 859, 863, 871, 885, 923, 950, 977, 994, 1006, 1036, 1054, 1094, 1114, 1121, 1134, 1160, 1169, 1188, 1194, 1233, 1274, 1292, 1319, 1326, 1346, 1366, 1387, 1433, 1445, 1465, 1473, 1532, 1533, 1585, 1650, 1655, 3061, 3116, 3120, 3176, 3204, 3218, 3222, 3235, 3237, 3730, 3814
Zero-point energy: 5.656 eV
Entropy at 298.15 K (vibrations below 60 cm^-1 counted as 60): 501.2 J/(mol K)
Rotational constants (GHz): 1.661, 0.219, 0.212

CSc1cccnc1-c1ccc([N+](=O)[O-])cc1, C12H10N2O2S

Vibrational wavenumbers, cm⁻¹: 34, 44, 54, 63, 82, 134, 162, 211, 239, 251, 267, 298, 331, 416, 418, 426, 464, 496, 517, 546, 568, 636, 648, 706, 712, 747, 759, 790, 797, 802, 852, 868, 880, 945, 973, 986, 988, 992, 998, 1032, 1048, 1063, 1121, 1123, 1134, 1159, 1199, 1234, 1267, 1315, 1328, 1343, 1358, 1386, 1429, 1454, 1473, 1478, 1495, 1538, 1582, 1598, 1612, 1650, 1652, 3046, 3139, 3148, 3183, 3201, 3205, 3210, 3222, 3235, 3236
Zero-point energy: 5.455 eV
Entropy at 298.15 K (vibrations below 60 cm^-1 counted as 60): 513.8 J/(mol K)
Rotational constants (GHz): 0.902, 0.226, 0.190

FC(F)(F)Oc1cc(-c2ccccc2)[nH]n1, C10H7F3N2O

Vibrational wavenumbers, cm⁻¹: 8, 46, 60, 68, 104, 148, 240, 282, 325, 368, 408, 412, 441, 453, 503, 537, 559, 624, 626, 685, 691, 698, 707, 711, 770, 787, 797, 859, 931, 934, 980, 990, 1009, 1017, 1024, 1050, 1100, 1102, 1175, 1201, 1211, 1217, 1225, 1272, 1299, 1320, 1338, 1357, 1440, 1477, 1502, 1514, 1547, 1615, 1633, 1664, 3176, 3186, 3194, 3203, 3213, 3291, 3682
Zero-point energy: 4.402 eV
Entropy at 298.15 K (vibrations below 60 cm^-1 counted as 60): 476.9 J/(mol K)
Rotational constants (GHz): 1.479, 0.237, 0.215

C#CCNC(=O)NCNC(C)=O, C7H11N3O2

Vibrational wavenumbers, cm⁻¹: 21, 26, 46, 58, 87, 103, 126, 180, 196, 260, 313, 337, 352, 424, 432, 493, 523, 573, 590, 618, 645, 680, 693, 752, 788, 877, 947, 1001, 1007, 1024, 1061, 1089, 1097, 1141, 1189, 1242, 1269, 1278, 1344, 1385, 1406, 1427, 1469, 1482, 1492, 1499, 1513, 1540, 1560, 1739, 1750, 2186, 3044, 3060, 3102, 3118, 3145, 3151, 3178, 3463, 3596, 3633, 3643
Zero-point energy: 5.050 eV
Entropy at 298.15 K (vibrations below 60 cm^-1 counted as 60): 492.0 J/(mol K)
Rotational constants (GHz): 1.833, 0.394, 0.372

C=C(C)[C@@H](O)/C=C/c1ccncc1, C11H13NO

Vibrational wavenumbers, cm⁻¹: 18, 48, 57, 87, 124, 164, 214, 233, 259, 292, 320, 344, 384, 420, 490, 519, 566, 578, 677, 700, 740, 755, 798, 837, 871, 876, 888, 929, 957, 978, 1002, 1003, 1008, 1014, 1039, 1073, 1090, 1106, 1132, 1211, 1230, 1245, 1265, 1297, 1320, 1334, 1342, 1368, 1411, 1415, 1445, 1457, 1483, 1503, 1532, 1600, 1645, 1700, 1711, 2996, 3041, 3106, 3135, 3141, 3162, 3170, 3172, 3184, 3192, 3199, 3230, 3841
Zero-point energy: 5.869 eV
Entropy at 298.15 K (vibrations below 60 cm^-1 counted as 60): 472.1 J/(mol K)
Rotational constants (GHz): 2.094, 0.335, 0.312

C=C[C@@H](COC)N/C=C\c1ccncc1, C12H16N2O

Vibrational wavenumbers, cm⁻¹: 28, 31, 54, 72, 93, 98, 121, 174, 191, 209, 237, 261, 320, 355, 384, 390, 424, 458, 523, 566, 576, 673, 684, 690, 736, 759, 777, 818, 855, 890, 915, 954, 972, 979, 984, 1002, 1003, 1010, 1024, 1090, 1095, 1114, 1146, 1159, 1165, 1192, 1198, 1226, 1237, 1246, 1270, 1275, 1302, 1313, 1330, 1360, 1366, 1416, 1436, 1441, 1464, 1482, 1497, 1501, 1508, 1523, 1536, 1590, 1644, 1693, 1697, 2982, 2991, 3002, 3037, 3060, 3144, 3149, 3158, 3166, 3169, 3174, 3189, 3193, 3203, 3239, 3555
Zero-point energy: 7.142 eV
Entropy at 298.15 K (vibrations below 60 cm^-1 counted as 60): 519.6 J/(mol K)
Rotational constants (GHz): 0.921, 0.309, 0.242